Distorted molecules: computed positions (Å) and forces (kcal/mol/Å, ±0.2); atoms in the order of the SMILES, hydrogens last

# COC[C@@H]1C[C@@H]1c1ccncc1

Energy above the relaxed shape: 159.8 kcal/mol

| atom | x (Å) | y (Å) | z (Å) | Fx (kcal/mol/Å) | Fy (kcal/mol/Å) | Fz (kcal/mol/Å) |
| --- | --- | --- | --- | --- | --- | --- |
| C1 | 1.318 | 2.170 | 1.605 | 113.0 | 232.8 | 56.4 |
| O2 | 0.845 | 1.159 | 2.114 | -119.8 | -258.0 | -21.1 |
| C3 | 1.275 | 0.034 | 1.202 | 64.7 | -55.6 | 37.9 |
| C4 | 0.455 | -1.192 | 1.362 | 31.2 | -25.8 | 15.1 |
| C5 | 0.687 | -2.451 | 0.415 | -24.7 | 52.4 | -30.9 |
| C6 | -0.641 | -1.467 | 0.532 | -45.4 | -76.7 | -121.1 |
| C7 | -0.894 | -0.666 | -0.784 | -58.5 | 83.6 | 77.0 |
| C8 | -1.484 | 0.532 | -0.384 | -15.9 | 8.0 | -12.8 |
| C9 | -1.836 | 1.411 | -1.408 | -54.9 | 55.8 | 2.8 |
| N10 | -1.650 | 1.185 | -2.657 | 29.1 | -5.8 | -62.4 |
| C11 | -0.969 | 0.009 | -3.038 | -73.6 | 248.9 | -190.3 |
| C12 | -0.763 | -0.819 | -2.223 | 104.2 | -293.8 | 324.2 |
| H13 | 0.855 | 3.039 | 2.209 | 8.2 | -10.3 | -38.9 |
| H14 | 2.331 | 2.199 | 2.082 | 17.7 | 22.2 | -27.1 |
| H15 | 1.421 | 2.325 | 0.578 | -11.9 | 4.7 | -41.3 |
| H16 | 2.284 | -0.275 | 1.652 | -23.2 | 14.1 | -12.9 |
| H17 | 1.552 | 0.003 | 0.070 | -24.0 | 45.3 | 36.7 |
| H18 | 0.359 | -1.587 | 2.338 | -2.9 | 4.6 | 26.3 |
| H19 | 1.286 | -2.280 | -0.650 | -38.1 | -20.3 | 73.0 |
| H20 | 0.254 | -3.396 | 0.822 | 37.5 | 13.4 | -14.4 |
| H21 | -1.554 | -2.097 | 0.793 | 31.3 | 29.8 | 3.6 |
| H22 | -1.918 | 0.874 | 0.558 | 22.4 | -17.8 | 8.9 |
| H23 | -2.483 | 2.393 | -1.220 | 36.2 | -48.6 | -0.2 |
| H24 | -0.592 | -0.057 | -4.031 | -10.2 | 3.7 | -20.4 |
| H25 | -0.273 | -1.788 | -2.040 | 7.5 | -6.8 | -68.2 |

Bond to hydrogen, length, relaxed length, force on H away from its neighbour:
C1–H13 1.155 1.086 -31.4
C1–H14 1.120 1.094 5.0
C1–H15 1.044 1.095 40.2
C3–H16 1.147 1.097 -29.3
C3–H17 1.166 1.097 -42.5
C4–H18 1.057 1.082 22.8
C5–H19 1.234 1.082 -84.3
C5–H20 1.116 1.078 -31.1
C6–H21 1.140 1.083 -40.7
C8–H22 1.092 1.081 -6.8
C9–H23 1.191 1.083 -59.8
C11–H24 1.064 1.082 15.2
C12–H25 1.101 1.082 -2.0

# NC/C=C/C=C\C=C/Cc1ccccc1

Energy above the relaxed shape: 84.1 kcal/mol

| atom | x (Å) | y (Å) | z (Å) | Fx (kcal/mol/Å) | Fy (kcal/mol/Å) | Fz (kcal/mol/Å) |
| --- | --- | --- | --- | --- | --- | --- |
| N1 | -2.921 | 0.889 | 4.743 | 6.3 | 29.8 | 11.4 |
| C2 | -2.793 | 2.280 | 4.283 | 51.5 | -13.7 | 73.0 |
| C3 | -1.847 | 2.546 | 3.219 | 8.0 | 13.8 | -34.5 |
| C4 | -1.171 | 1.660 | 2.521 | 69.0 | 43.3 | -60.9 |
| C5 | -0.166 | 1.963 | 1.386 | -133.9 | 144.3 | 117.7 |
| C6 | 0.476 | 1.174 | 0.654 | 100.4 | 78.6 | -137.9 |
| C7 | 0.666 | -0.100 | 0.835 | 19.8 | -251.9 | -9.1 |
| C8 | 1.328 | -1.072 | 0.003 | -32.4 | 35.1 | 97.2 |
| C9 | 2.200 | -0.741 | -1.081 | -21.1 | 15.2 | -61.9 |
| C10 | 1.595 | -1.261 | -2.408 | -8.4 | 23.7 | 47.1 |
| C11 | 2.292 | -2.175 | -3.211 | 69.1 | -15.0 | 54.8 |
| C12 | 1.731 | -2.727 | -4.292 | -29.0 | 10.0 | -72.2 |
| C13 | 0.378 | -2.247 | -4.744 | 162.4 | -91.5 | 10.8 |
| C14 | -0.178 | -1.417 | -3.966 | -131.3 | 133.9 | 100.4 |
| C15 | 0.305 | -0.860 | -2.693 | 81.4 | -112.3 | -124.3 |
| H16 | -1.986 | 0.595 | 4.979 | 1.5 | -9.6 | 1.6 |
| H17 | -3.228 | 0.346 | 3.975 | -5.9 | -18.7 | -17.5 |
| H18 | -3.714 | 2.633 | 4.000 | -54.2 | 22.7 | -7.8 |
| H19 | -2.395 | 2.879 | 5.181 | -23.0 | -14.3 | -24.1 |
| H20 | -1.776 | 3.557 | 2.877 | 0.3 | 16.6 | 1.5 |
| H21 | -1.142 | 0.690 | 2.760 | -10.1 | -83.3 | 25.5 |
| H22 | -0.151 | 3.059 | 1.173 | 1.6 | -21.2 | 0.5 |
| H23 | 1.077 | 1.700 | -0.207 | -24.3 | -25.9 | 35.0 |
| H24 | 0.101 | -0.665 | 1.633 | 13.9 | 24.4 | -13.9 |
| H25 | 1.377 | -2.115 | 0.390 | -8.9 | 19.6 | -9.4 |
| H26 | 3.159 | -1.116 | -0.977 | 43.5 | -25.2 | 8.4 |
| H27 | 2.340 | 0.321 | -1.155 | -2.4 | 15.3 | -2.8 |
| H28 | 3.380 | -2.514 | -2.813 | -60.2 | 20.4 | -27.8 |
| H29 | 2.384 | -3.274 | -5.004 | -18.9 | -2.0 | 15.8 |
| H30 | 0.079 | -2.657 | -5.618 | -33.9 | -17.8 | -56.6 |
| H31 | -1.203 | -1.007 | -4.221 | 25.9 | -13.8 | 1.4 |
| H32 | -0.230 | -0.201 | -2.203 | -56.8 | 69.4 | 58.5 |

Bond to hydrogen, length, relaxed length, force on H away from its neighbour:
N1–H16 1.008 1.011 4.6
N1–H17 0.989 1.011 25.7
C2–H18 1.026 1.092 58.6
C2–H19 1.150 1.093 -34.2
C3–H20 1.070 1.087 15.2
C4–H21 0.999 1.083 86.7
C5–H22 1.117 1.084 -20.9
C6–H23 1.174 1.082 -49.7
C7–H24 1.129 1.082 -29.0
C8–H25 1.114 1.085 -22.0
C9–H26 1.035 1.091 50.3
C9–H27 1.074 1.090 15.0
C11–H28 1.207 1.083 -69.2
C12–H29 1.110 1.080 -20.3
C13–H30 1.011 1.081 66.2
C14–H31 1.133 1.080 -28.7
C15–H32 0.980 1.083 106.9

# C=C(C)[C@@H]1CC[C@H](O)C1=O

Energy above the relaxed shape: 167.0 kcal/mol

| atom | x (Å) | y (Å) | z (Å) | Fx (kcal/mol/Å) | Fy (kcal/mol/Å) | Fz (kcal/mol/Å) |
| --- | --- | --- | --- | --- | --- | --- |
| C1 | 0.098 | -1.295 | -1.867 | -232.8 | -40.4 | 50.3 |
| C2 | 0.772 | -0.751 | -0.978 | 158.4 | 36.4 | 98.2 |
| C3 | 2.256 | -0.523 | -1.278 | -55.5 | 97.8 | -150.5 |
| C4 | 0.595 | -0.408 | 0.510 | -169.7 | -70.4 | -127.2 |
| C5 | -0.773 | -1.003 | 1.087 | 31.4 | -59.6 | -56.8 |
| C6 | -1.637 | 0.133 | 0.875 | -212.6 | -3.6 | 2.8 |
| C7 | -0.954 | 1.369 | 1.283 | -79.9 | 7.4 | -358.3 |
| O8 | -1.631 | 2.590 | 0.722 | 116.3 | 1.9 | 8.1 |
| C9 | 0.421 | 0.954 | 0.571 | -101.9 | 81.1 | 77.2 |
| O10 | 1.107 | 1.860 | 0.364 | 101.3 | 86.6 | -48.1 |
| H11 | -1.199 | -1.461 | -1.506 | 87.1 | 5.9 | -30.7 |
| H12 | 0.212 | -1.408 | -2.837 | 27.1 | -17.0 | -96.0 |
| H13 | 2.343 | -0.647 | -2.594 | 4.3 | -2.5 | 89.4 |
| H14 | 2.426 | 0.625 | -1.244 | 6.2 | -46.3 | 13.7 |
| H15 | 2.925 | -1.108 | -0.784 | 42.4 | -33.9 | 32.3 |
| H16 | 1.251 | -0.784 | 1.058 | 149.1 | -65.3 | 94.3 |
| H17 | -1.124 | -1.991 | 0.456 | 23.0 | 55.6 | 43.5 |
| H18 | -0.549 | -1.232 | 2.116 | -10.1 | -6.9 | 9.7 |
| H19 | -2.227 | 0.160 | -0.137 | 51.0 | 6.6 | 25.7 |
| H20 | -2.800 | -0.020 | 1.432 | 73.4 | 7.7 | -13.2 |
| H21 | -0.728 | 1.303 | 2.128 | 63.9 | 8.8 | 307.5 |
| H22 | -0.772 | 3.184 | 0.402 | -72.5 | -49.7 | 28.1 |

Bond to hydrogen, length, relaxed length, force on H away from its neighbour:
C1–H11 1.356 1.079 -92.2
C1–H12 0.983 1.081 99.8
C3–H13 1.325 1.088 -88.3
C3–H14 1.161 1.090 -44.5
C3–H15 1.017 1.092 63.1
C4–H16 0.934 1.092 186.4
C5–H17 1.224 1.086 -73.9
C5–H18 1.078 1.091 8.6
C6–H19 1.172 1.091 -47.7
C6–H20 1.299 1.086 -72.3
C7–H21 0.877 1.101 312.0
O8–H22 1.092 0.965 -92.3